Vibrations, computed (gas phase, harmonic):

**CC(=O)O[C@H](C=O)CC(F)F, C6H8F2O3**

Frequencies (harmonic, cm-1): 54, 60, 76, 87, 96, 130, 150, 208, 230, 318, 364, 437, 473, 485, 586, 608, 612, 683, 848, 882, 930, 973, 1032, 1070, 1076, 1118, 1132, 1146, 1166, 1262, 1267, 1283, 1348, 1385, 1399, 1408, 1418, 1456, 1471, 1479, 1487, 1792, 1811, 2961, 3046, 3068, 3075, 3111, 3135, 3145, 3186
Zero-point energy: 371.0 kJ/mol
Entropy at 298.15 K (vibrations below 60 cm^-1 counted as 60): 456.7 J/(mol K)
Rotational constants (GHz): 1.068, 1.019, 0.587

**CC(=O)O[C@H](C=O)CCCO, C7H12O4**

Frequencies (harmonic, cm-1): 50, 62, 74, 88, 112, 138, 153, 193, 209, 310, 321, 363, 381, 418, 494, 508, 571, 608, 684, 812, 852, 902, 913, 953, 1005, 1010, 1035, 1073, 1084, 1122, 1138, 1145, 1203, 1255, 1275, 1295, 1333, 1358, 1376, 1390, 1405, 1409, 1425, 1451, 1481, 1488, 1490, 1498, 1526, 1774, 1806, 2964, 3013, 3036, 3044, 3067, 3074, 3086, 3098, 3121, 3142, 3184, 3767
Zero-point energy: 500.1 kJ/mol
Entropy at 298.15 K (vibrations below 60 cm^-1 counted as 60): 465.1 J/(mol K)
Rotational constants (GHz): 1.760, 0.667, 0.578

**CC(=O)O[C@H](C=O)CCF, C6H9FO3**

Frequencies (harmonic, cm-1): 45, 55, 71, 95, 117, 128, 182, 209, 300, 322, 407, 428, 515, 598, 636, 751, 826, 850, 924, 963, 993, 1009, 1054, 1072, 1101, 1142, 1172, 1246, 1268, 1275, 1322, 1389, 1405, 1407, 1418, 1431, 1470, 1480, 1488, 1524, 1795, 1817, 2935, 3052, 3067, 3072, 3074, 3105, 3132, 3142, 3184
Zero-point energy: 391.6 kJ/mol
Entropy at 298.15 K (vibrations below 60 cm^-1 counted as 60): 441.8 J/(mol K)
Rotational constants (GHz): 1.759, 0.906, 0.714

**CC(=O)O[C@H](C=O)COC(F)(F)F, C6H7F3O4**

Frequencies (harmonic, cm-1): 15, 36, 48, 63, 79, 97, 123, 144, 193, 209, 281, 364, 389, 440, 441, 546, 575, 608, 626, 637, 671, 719, 878, 885, 904, 986, 1002, 1033, 1075, 1097, 1137, 1153, 1196, 1258, 1266, 1287, 1320, 1342, 1361, 1405, 1418, 1433, 1480, 1487, 1514, 1793, 1808, 2975, 3067, 3068, 3084, 3144, 3148, 3186
Zero-point energy: 361.8 kJ/mol
Entropy at 298.15 K (vibrations below 60 cm^-1 counted as 60): 494.4 J/(mol K)
Rotational constants (GHz): 1.015, 0.514, 0.401

**CC(=O)O[C@H](C=O)Cc1ccc(F)cc1, C11H11FO3**

Frequencies (harmonic, cm-1): 18, 53, 57, 76, 81, 96, 107, 174, 187, 203, 332, 342, 366, 398, 423, 429, 438, 511, 568, 599, 640, 646, 673, 720, 775, 830, 836, 854, 864, 894, 952, 964, 985, 1008, 1030, 1036, 1073, 1077, 1116, 1126, 1178, 1212, 1235, 1265, 1276, 1310, 1319, 1333, 1355, 1382, 1406, 1417, 1452, 1480, 1487, 1488, 1554, 1643, 1660, 1788, 1804, 2961, 3043, 3065, 3072, 3127, 3140, 3172, 3184, 3192, 3214, 3216
Zero-point energy: 526.3 kJ/mol
Entropy at 298.15 K (vibrations below 60 cm^-1 counted as 60): 508.4 J/(mol K)
Rotational constants (GHz): 0.842, 0.414, 0.316

**CC(=O)O[C@H](C=O)Cc1ccncc1, C10H11NO3**

Frequencies (harmonic, cm-1): 20, 53, 60, 82, 85, 101, 114, 189, 200, 245, 348, 368, 386, 390, 469, 502, 575, 604, 663, 677, 679, 761, 797, 842, 861, 893, 898, 953, 984, 1006, 1007, 1011, 1032, 1073, 1075, 1094, 1111, 1128, 1204, 1238, 1246, 1271, 1280, 1311, 1345, 1374, 1382, 1406, 1418, 1447, 1480, 1487, 1488, 1532, 1610, 1649, 1789, 1804, 2963, 3045, 3065, 3075, 3131, 3140, 3166, 3174, 3183, 3184, 3200
Zero-point energy: 516.9 kJ/mol
Entropy at 298.15 K (vibrations below 60 cm^-1 counted as 60): 490.0 J/(mol K)
Rotational constants (GHz): 0.903, 0.577, 0.409